Computed geometry and vibrations (isolated molecules, Å, at the energy minimum):

C[Si](C)(C)CC(=O)OCF, C6H13FO2Si

Frequencies (harmonic, cm-1): 21, 53, 69, 99, 127, 148, 161, 170, 177, 183, 218, 223, 267, 329, 407, 520, 586, 655, 683, 688, 697, 713, 723, 740, 808, 822, 856, 877, 878, 900, 1067, 1085, 1134, 1156, 1193, 1262, 1292, 1296, 1303, 1318, 1449, 1456, 1459, 1460, 1463, 1470, 1471, 1477, 1518, 1806, 3028, 3029, 3030, 3072, 3107, 3111, 3112, 3114, 3115, 3118, 3119, 3140, 3182
Zero-point energy: 486 kJ/mol
Entropy at 298.15 K (vibrations below 60 cm^-1 counted as 60): 485.7 J/(mol K)
Rotational constants (GHz): 1.840, 0.652, 0.615

23
C[Si](C)(C)CC(=O)OCF
Si 0.78 0.39 0.72
H -0.68 0.10 2.69
F -3.26 -0.71 -1.00
H -1.57 -0.22 1.20
C 2.41 0.12 1.57
H 1.17 -1.51 -0.81
H -0.47 -1.43 1.84
H -0.43 2.36 -0.17
H 2.61 -0.94 1.73
O -0.78 0.52 -2.38
H 3.24 0.53 0.99
C -2.49 -1.41 -1.89
H 2.42 0.61 2.55
C 0.89 -0.47 -0.97
C 0.47 2.21 0.43
H 0.35 2.74 1.37
H 1.65 0.04 -1.56
O -1.19 -1.48 -1.42
C -0.61 -0.36 1.70
C -0.40 -0.39 -1.69
H -2.86 -2.43 -1.93
H 1.30 2.66 -0.11
H -2.54 -0.90 -2.85

COC/C=C(\C)B(O)O, C5H11BO3

Frequencies (harmonic, cm-1): 15, 42, 67, 82, 103, 190, 220, 233, 303, 314, 404, 408, 496, 504, 537, 596, 671, 761, 818, 971, 999, 1016, 1034, 1039, 1057, 1096, 1170, 1178, 1188, 1240, 1262, 1330, 1399, 1407, 1415, 1430, 1479, 1490, 1498, 1500, 1506, 1522, 1700, 2966, 2995, 2995, 3040, 3050, 3103, 3124, 3133, 3143, 3854, 3893
Zero-point energy: 437 kJ/mol
Entropy at 298.15 K (vibrations below 60 cm^-1 counted as 60): 441.5 J/(mol K)
Rotational constants (GHz): 3.647, 0.664, 0.568

20
COC/C=C(\C)B(O)O
C 1.17 0.60 -0.10
O -2.41 -1.26 1.94
H -0.05 -0.01 1.58
H 3.77 0.89 -0.13
B -2.31 -1.16 0.58
C -1.09 -0.55 -0.18
C -1.12 -0.56 -1.69
H -0.18 -0.23 -2.13
C 3.19 1.60 0.48
H -4.04 -2.00 0.38
H 2.97 2.49 -0.13
O -3.34 -1.64 -0.17
H 1.70 -0.11 -0.75
H 0.90 1.47 -0.73
H 3.78 1.89 1.34
H -1.92 0.09 -2.06
H -1.65 -0.93 2.40
H -1.34 -1.56 -2.06
C -0.06 -0.02 0.49
O 2.01 1.01 0.95

CC(C)CC(=O)Nc1cccc(N(C)C)c1, C13H20N2O

Frequencies (harmonic, cm-1): 16, 26, 50, 62, 79, 110, 127, 165, 172, 204, 232, 256, 259, 264, 278, 292, 361, 369, 384, 418, 424, 461, 498, 536, 550, 570, 626, 656, 698, 729, 770, 772, 848, 851, 889, 890, 925, 936, 959, 972, 984, 996, 1002, 1027, 1086, 1114, 1126, 1134, 1153, 1155, 1187, 1195, 1203, 1220, 1257, 1272, 1279, 1320, 1342, 1361, 1377, 1385, 1393, 1409, 1424, 1450, 1472, 1478, 1493, 1494, 1497, 1502, 1506, 1512, 1516, 1517, 1528, 1539, 1574, 1637, 1661, 1746, 2984, 2991, 3023, 3025, 3027, 3060, 3081, 3088, 3093, 3095, 3103, 3111, 3114, 3134, 3143, 3173, 3193, 3228, 3286, 3641
Zero-point energy: 824 kJ/mol
Entropy at 298.15 K (vibrations below 60 cm^-1 counted as 60): 553.2 J/(mol K)
Rotational constants (GHz): 1.103, 0.232, 0.204

36
CC(C)CC(=O)Nc1cccc(N(C)C)c1
C -0.16 -2.71 0.02
O -0.84 1.52 -0.39
H 1.51 1.49 -2.17
H -1.74 3.00 -4.57
H -0.09 3.53 -4.89
C -1.17 1.07 -2.71
C -0.87 0.69 -1.27
H -1.06 0.22 -3.38
C -0.34 -1.33 0.12
C 0.30 -2.79 2.40
C 0.29 0.68 3.72
H -0.35 0.38 1.36
H -0.25 -3.22 -0.93
H -0.58 1.14 3.25
H 1.89 -1.68 4.57
H 1.36 0.97 -3.85
C -0.27 2.22 -3.17
C 1.19 1.80 -3.16
H -0.41 3.03 -2.46
H -2.21 1.38 -2.74
C -0.21 -0.68 1.34
H 0.32 -4.49 1.10
C -0.70 2.69 -4.56
H 1.18 1.03 3.19
H -0.58 1.88 -5.29
H 0.33 -2.37 5.06
H -0.69 -1.23 -1.90
H 0.33 1.03 4.75
H 0.83 -0.81 5.69
H 1.83 2.62 -3.48
C 0.09 -1.41 2.50
C 0.16 -3.43 1.17
N 0.17 -0.76 3.72
H 0.55 -3.38 3.26
N -0.64 -0.65 -1.08
C 0.85 -1.44 4.81

COC(=O)c1nc(S(C)(=O)=O)co1, C6H7NO5S

Frequencies (harmonic, cm-1): 35, 52, 84, 93, 130, 153, 174, 209, 225, 269, 304, 328, 340, 418, 423, 505, 534, 579, 640, 683, 784, 800, 827, 846, 963, 968, 980, 999, 1007, 1152, 1170, 1186, 1194, 1223, 1245, 1303, 1354, 1387, 1394, 1458, 1464, 1481, 1498, 1506, 1573, 1588, 1804, 3061, 3071, 3156, 3168, 3179, 3192, 3311
Zero-point energy: 368 kJ/mol
Entropy at 298.15 K (vibrations below 60 cm^-1 counted as 60): 473.9 J/(mol K)
Rotational constants (GHz): 1.779, 0.358, 0.320

20
COC(=O)c1nc(S(C)(=O)=O)co1
C -0.61 1.51 1.47
O 3.08 -0.18 1.34
O 0.68 1.12 1.61
O -3.44 -0.55 0.27
H -0.96 2.33 2.06
N -0.26 -0.21 0.08
H 3.74 -2.61 0.64
O -3.42 1.91 0.62
H -2.24 1.91 -1.91
H -2.14 0.12 -2.11
S -2.86 0.73 0.03
C 0.81 0.08 0.74
C -1.19 0.70 0.55
C -2.72 0.95 -1.71
H 4.20 -1.49 -0.66
H -3.74 0.94 -2.10
H 3.29 -2.98 -1.06
C 3.44 -2.20 -0.32
C 2.16 -0.55 0.67
O 2.17 -1.54 -0.21

C[S@@](=O)[C@@H]1CC[C@@H](c2ccc([N+](=O)[O-])cc2)C1=O, C12H13NO4S

Frequencies (harmonic, cm-1): 22, 26, 42, 56, 67, 96, 131, 150, 192, 207, 219, 245, 254, 289, 322, 347, 407, 417, 432, 471, 505, 528, 546, 569, 638, 668, 688, 697, 709, 738, 766, 806, 847, 855, 868, 884, 902, 935, 950, 966, 982, 994, 1000, 1013, 1036, 1090, 1097, 1122, 1129, 1134, 1147, 1188, 1202, 1213, 1224, 1277, 1308, 1310, 1331, 1333, 1345, 1357, 1382, 1387, 1451, 1454, 1474, 1491, 1509, 1538, 1585, 1652, 1655, 1802, 3009, 3045, 3046, 3050, 3084, 3118, 3126, 3153, 3159, 3186, 3193, 3234, 3235
Zero-point energy: 624 kJ/mol
Entropy at 298.15 K (vibrations below 60 cm^-1 counted as 60): 551.2 J/(mol K)
Rotational constants (GHz): 1.351, 0.145, 0.143

31
C[S@@](=O)[C@@H]1CC[C@@H](c2ccc([N+](=O)[O-])cc2)C1=O
C -3.39 0.12 2.24
H 2.83 0.95 -0.79
H 2.07 1.62 -2.24
H 4.27 0.20 -2.54
C 0.51 -0.98 -0.90
C -3.38 0.02 0.86
H -0.09 0.18 2.87
H -0.12 1.68 -1.13
S 3.03 -1.62 -1.62
H 0.97 2.16 0.17
O 3.59 -1.30 -0.28
C -2.16 -0.01 0.20
O -4.66 0.25 4.16
H 1.16 -0.17 0.91
C 0.73 1.35 -0.52
C -0.96 0.05 0.92
C 1.62 -0.48 -1.84
H 5.06 -1.38 -2.77
O -5.69 0.10 2.27
H -4.32 -0.03 0.32
H 3.68 -0.93 -3.81
C -2.22 0.18 2.98
C 4.12 -0.84 -2.81
H 1.28 -0.59 -2.87
H -2.14 -0.11 -0.87
C 1.92 0.95 -1.40
N -4.68 0.16 2.94
H -2.27 0.25 4.06
C -1.01 0.14 2.31
O -0.11 -1.99 -1.05
C 0.35 0.06 0.21